**Reaction thermochemistry, computed (isolated molecules, 298.15 K, machine-learned potential, ±0.5 kcal/mol)**

reaction: heat of reaction (kcal/mol); Gibbs energy of reaction (kcal/mol)
C=CCOC(Br)C(O)Br -> C=CCOC=CO + BrBr: 29.6; 18.3
C=CCOCC(O)Cl -> C=CCOC=CO + Cl: 14.0; 2.7
CC(O)OCBr -> C=COCBr + O: 18.8; 8.0
BrCOC1CC=CCC1 -> C=COCBr + C=CC=C: 40.3; 26.1
C=COCC=CC -> C=COCC#CC + [H][H]: 41.0; 31.5
CC#CCOCC -> C=COCC#CC + [H][H]: 27.6; 19.6
CC(Cl)OCC#N -> C=COCC#N + Cl: 18.4; 8.0
C=COC(Cl)C#N + Cl -> C=COCC#N + ClCl: 24.9; 24.4
CC(O)OCC(=O)O -> C=COCC(=O)O + O: 18.4; 6.9
O=C(O)COCCCl -> C=COCC(=O)O + Cl: 11.4; 1.3
COC(=O)COC(C)Cl -> C=COCC(=O)OC + Cl: 19.0; 8.6
CCOCC(=O)OC -> C=COCC(=O)OC + [H][H]: 28.0; 20.0
C=COCC(C)=NO + O -> C=COCC(C)=O + NO: 11.2; 10.1
C=COCC(C)O -> C=COCC(C)=O + [H][H]: 17.1; 8.2
C=COC(Cl)C(F)(F)F + Cl -> C=COCC(F)(F)F + ClCl: 26.6; 25.7
FC(F)(F)COCCBr -> C=COCC(F)(F)F + Br: 12.5; 2.5
C=COC(Cl)C1CCC1 + Cl -> C=COCC1CCC1 + ClCl: 32.7; 32.1
BrCCOCC1CCC1 -> C=COCC1CCC1 + Br: 12.0; 1.6
O=CCOC1CC=CCC1 -> C=COCC=O + C=CC=C: 37.8; 24.1
O=CCOCCO -> C=COCC=O + O: 5.9; -5.4
ClCCOC(Br)CBr -> C=COCCCl + BrBr: 27.4; 16.2
C=COC(Cl)CCl + Cl -> C=COCCCl + ClCl: 30.8; 29.9
CC(Br)OCCO -> C=COCCO + Br: 18.7; 8.2
C=COC=C + O -> C=COCCO: -9.2; 2.1